Calculated effects of one substituent (isolated molecules, 298.15 K, ±0.02 eV)

Bond dissociation enthalpy:

substituent: molecule; product; bond dissociation enthalpy (eV)
- vinyl: C=CPCOC(F)(F)F; C=C[PH] + [CH2]OC(F)(F)F; 2.868
- chloro: FC(F)(F)OCPCl; [CH2]OC(F)(F)F + [PH]Cl; 2.900
- H: FC(F)(F)OCP; [CH2]OC(F)(F)F + [PH2]; 3.000
- fluoro: FPCOC(F)(F)F; F[PH] + [CH2]OC(F)(F)F; 3.001
- trifluoromethyl: FC(F)(F)OCPC(F)(F)F; [CH2]OC(F)(F)F + FC(F)(F)[PH]; 3.016
- carboxy: O=C(O)PCOC(F)(F)F; O=C(O)[PH] + [CH2]OC(F)(F)F; 3.100
- isopropyl: CC(C)PCOC(F)(F)F; CC(C)[PH] + [CH2]OC(F)(F)F; 3.106
- 2-oxopropyl: CC(=O)CPCOC(F)(F)F; CC(=O)C[PH] + [CH2]OC(F)(F)F; 3.107
- carboxymethyl: O=C(O)CPCOC(F)(F)F; O=C(O)C[PH] + [CH2]OC(F)(F)F; 3.111
- propargyl: C#CCPCOC(F)(F)F; C#CC[PH] + [CH2]OC(F)(F)F; 3.123

substituent: molecule; product; bond dissociation enthalpy (eV)
- dimethylamino: CC(=O)OCNS(=O)(=O)CN(C)C; CC(=O)OC[NH] + CN(C)C[S](=O)=O; 2.954
- amino: CC(=O)OCNS(=O)(=O)CN; CC(=O)OC[NH] + NC[S](=O)=O; 3.224
- aminomethyl: CC(=O)OCNS(=O)(=O)CCN; CC(=O)OC[NH] + NCC[S](=O)=O; 3.260
- isopropyl: CC(=O)OCNS(=O)(=O)CC(C)C; CC(=O)OC[NH] + CC(C)C[S](=O)=O; 3.281
- methoxy: COCS(=O)(=O)NCOC(C)=O; COC[S](=O)=O + CC(=O)OC[NH]; 3.305
- ethyl: CCCS(=O)(=O)NCOC(C)=O; CCC[S](=O)=O + CC(=O)OC[NH]; 3.308
- tert-butyl: CC(=O)OCNS(=O)(=O)CC(C)(C)C; CC(=O)OC[NH] + CC(C)(C)C[S](=O)=O; 3.311
- benzyl: CC(=O)OCNS(=O)(=O)CCc1ccccc1; CC(=O)OC[NH] + O=[S](=O)CCc1ccccc1; 3.313
- cyclopropyl: CC(=O)OCNS(=O)(=O)CC1CC1; CC(=O)OC[NH] + O=[S](=O)CC1CC1; 3.319
- vinyl: C=CCS(=O)(=O)NCOC(C)=O; C=CC[S](=O)=O + CC(=O)OC[NH]; 3.322
- H: CC(=O)OCNS(C)(=O)=O; CC(=O)OC[NH] + C[S](=O)=O; 3.327
- methyl: CCS(=O)(=O)NCOC(C)=O; CC[S](=O)=O + CC(=O)OC[NH]; 3.327
- mercapto: CC(=O)OCNS(=O)(=O)CS; CC(=O)OC[NH] + O=[S](=O)CS; 3.349
- trifluoromethyl: CC(=O)OCNS(=O)(=O)CC(F)(F)F; CC(=O)OC[NH] + O=[S](=O)CC(F)(F)F; 3.357
- hydroxymethyl: CC(=O)OCNS(=O)(=O)CCO; CC(=O)OC[NH] + O=[S](=O)CCO; 3.357
- phenyl: CC(=O)OCNS(=O)(=O)Cc1ccccc1; CC(=O)OC[NH] + O=[S](=O)Cc1ccccc1; 3.368
- methoxycarbonyl: COC(=O)CS(=O)(=O)NCOC(C)=O; COC(=O)C[S](=O)=O + CC(=O)OC[NH]; 3.379
- fluoro: CC(=O)OCNS(=O)(=O)CF; CC(=O)OC[NH] + O=[S](=O)CF; 3.382
- hydroxy: CC(=O)OCNS(=O)(=O)CO; CC(=O)OC[NH] + O=[S](=O)CO; 3.404
- chloro: CC(=O)OCNS(=O)(=O)CCl; CC(=O)OC[NH] + O=[S](=O)CCl; 3.407
- bromo: CC(=O)OCNS(=O)(=O)CBr; CC(=O)OC[NH] + O=[S](=O)CBr; 3.414
- acetyl: CC(=O)CS(=O)(=O)NCOC(C)=O; CC(=O)C[S](=O)=O + CC(=O)OC[NH]; 3.418
- acetoxy: CC(=O)OCNS(=O)(=O)COC(C)=O; CC(=O)OC[NH] + CC(=O)OC[S](=O)=O; 3.420
- methylthio: CSCS(=O)(=O)NCOC(C)=O; CSC[S](=O)=O + CC(=O)OC[NH]; 3.428
- acetamido: CC(=O)NCS(=O)(=O)NCOC(C)=O; CC(=O)NC[S](=O)=O + CC(=O)OC[NH]; 3.431
- carbamoyl: CC(=O)OCNS(=O)(=O)CC(N)=O; CC(=O)OC[NH] + NC(=O)C[S](=O)=O; 3.433
- nitro: CC(=O)OCNS(=O)(=O)C[N+](=O)[O-]; CC(=O)OC[NH] + O=[N+]([O-])C[S](=O)=O; 3.440
- formyl: CC(=O)OCNS(=O)(=O)CC=O; CC(=O)OC[NH] + O=CC[S](=O)=O; 3.467
- ethynyl: C#CCS(=O)(=O)NCOC(C)=O; C#CC[S](=O)=O + CC(=O)OC[NH]; 3.468
- carboxy: CC(=O)OCNS(=O)(=O)CC(=O)O; CC(=O)OC[NH] + O=C(O)C[S](=O)=O; 3.508
- cyano: CC(=O)OCNS(=O)(=O)CC#N; CC(=O)OC[NH] + N#CC[S](=O)=O; 3.540
- methylsulfonyl: CC(=O)OCNS(=O)(=O)CS(C)(=O)=O; CC(=O)OC[NH] + CS(=O)(=O)C[S](=O)=O; 3.627

Deprotonation enthalpy:

substituent: molecule; product; deprotonation enthalpy (eV)
- nitro: O=[N+]([O-])c1ccc2c([N+](=O)[O-])c[nH]c2c1; O=[N+]([O-])c1ccc2c([N+](=O)[O-])c[n-]c2c1; 13.674
- cyano: N#Cc1c[nH]c2cc([N+](=O)[O-])ccc12; N#Cc1c[n-]c2cc([N+](=O)[O-])ccc12; 13.821
- methylsulfonyl: CS(=O)(=O)c1c[nH]c2cc([N+](=O)[O-])ccc12; CS(=O)(=O)c1c[n-]c2cc([N+](=O)[O-])ccc12; 13.832
- formyl: O=Cc1c[nH]c2cc([N+](=O)[O-])ccc12; O=Cc1c[n-]c2cc([N+](=O)[O-])ccc12; 13.956
- carboxy: O=C(O)c1c[nH]c2cc([N+](=O)[O-])ccc12; O=C(O)c1c[n-]c2cc([N+](=O)[O-])ccc12; 14.027
- trifluoromethyl: O=[N+]([O-])c1ccc2c(C(F)(F)F)c[nH]c2c1; O=[N+]([O-])c1ccc2c(C(F)(F)F)c[n-]c2c1; 14.033
- acetyl: CC(=O)c1c[nH]c2cc([N+](=O)[O-])ccc12; CC(=O)c1c[n-]c2cc([N+](=O)[O-])ccc12; 14.041
- carbamoyl: NC(=O)c1c[nH]c2cc([N+](=O)[O-])ccc12; NC(=O)c1c[n-]c2cc([N+](=O)[O-])ccc12; 14.080
- methoxycarbonyl: COC(=O)c1c[nH]c2cc([N+](=O)[O-])ccc12; COC(=O)c1c[n-]c2cc([N+](=O)[O-])ccc12; 14.095
- bromo: O=[N+]([O-])c1ccc2c(Br)c[nH]c2c1; O=[N+]([O-])c1ccc2c(Br)c[n-]c2c1; 14.179
- ethynyl: C#Cc1c[nH]c2cc([N+](=O)[O-])ccc12; C#Cc1c[n-]c2cc([N+](=O)[O-])ccc12; 14.194
- chloro: O=[N+]([O-])c1ccc2c(Cl)c[nH]c2c1; O=[N+]([O-])c1ccc2c(Cl)c[n-]c2c1; 14.207
- acetamido: CC(=O)Nc1c[nH]c2cc([N+](=O)[O-])ccc12; CC(=O)Nc1c[n-]c2cc([N+](=O)[O-])ccc12; 14.215
- mercapto: O=[N+]([O-])c1ccc2c(S)c[nH]c2c1; O=[N+]([O-])c1ccc2c(S)c[n-]c2c1; 14.241
- methylthio: CSc1c[nH]c2cc([N+](=O)[O-])ccc12; CSc1c[n-]c2cc([N+](=O)[O-])ccc12; 14.268
- phenyl: O=[N+]([O-])c1ccc2c(-c3ccccc3)c[nH]c2c1; O=[N+]([O-])c1ccc2c(-c3ccccc3)c[n-]c2c1; 14.295
- vinyl: C=Cc1c[nH]c2cc([N+](=O)[O-])ccc12; C=Cc1c[n-]c2cc([N+](=O)[O-])ccc12; 14.304
- acetoxy: CC(=O)Oc1c[nH]c2cc([N+](=O)[O-])ccc12; CC(=O)Oc1c[n-]c2cc([N+](=O)[O-])ccc12; 14.308
- fluoro: O=[N+]([O-])c1ccc2c(F)c[nH]c2c1; O=[N+]([O-])c1ccc2c(F)c[n-]c2c1; 14.312
- hydroxymethyl: O=[N+]([O-])c1ccc2c(CO)c[nH]c2c1; O=[N+]([O-])c1ccc2c(CO)c[n-]c2c1; 14.328
- aminomethyl: NCc1c[nH]c2cc([N+](=O)[O-])ccc12; NCc1c[n-]c2cc([N+](=O)[O-])ccc12; 14.438
- hydroxy: O=[N+]([O-])c1ccc2c(O)c[nH]c2c1; O=[N+]([O-])c1ccc2c(O)c[n-]c2c1; 14.471
- H: O=[N+]([O-])c1ccc2cc[nH]c2c1; O=[N+]([O-])c1ccc2cc[n-]c2c1; 14.510
- cyclopropyl: O=[N+]([O-])c1ccc2c(C3CC3)c[nH]c2c1; O=[N+]([O-])c1ccc2c(C3CC3)c[n-]c2c1; 14.515
- tert-butyl: CC(C)(C)c1c[nH]c2cc([N+](=O)[O-])ccc12; CC(C)(C)c1c[n-]c2cc([N+](=O)[O-])ccc12; 14.516
- isopropyl: CC(C)c1c[nH]c2cc([N+](=O)[O-])ccc12; CC(C)c1c[n-]c2cc([N+](=O)[O-])ccc12; 14.542
- ethyl: CCc1c[nH]c2cc([N+](=O)[O-])ccc12; CCc1c[n-]c2cc([N+](=O)[O-])ccc12; 14.542
- methoxy: COc1c[nH]c2cc([N+](=O)[O-])ccc12; COc1c[n-]c2cc([N+](=O)[O-])ccc12; 14.544
- dimethylamino: CN(C)c1c[nH]c2cc([N+](=O)[O-])ccc12; CN(C)c1c[n-]c2cc([N+](=O)[O-])ccc12; 14.545
- methyl: Cc1c[nH]c2cc([N+](=O)[O-])ccc12; Cc1c[n-]c2cc([N+](=O)[O-])ccc12; 14.566
- amino: Nc1c[nH]c2cc([N+](=O)[O-])ccc12; Nc1c[n-]c2cc([N+](=O)[O-])ccc12; 14.580